Computed conformers of CSC[C@](C(=O)O)(c1cc(S)on1)S(N)(=O)=O (gas phase, atoms numbered as in the SMILES, hydrogens last, ±0.4 kJ/mol)

{"conformer": "1", "shape": "C1-S2-C3-C4 -69°; S2-C3-C4-C5 96°; C3-C4-C5-O6 170°; C4-C5-O7-H23 178°; C3-C4-C8-C9 -68°; hydrogen bond N15-H···O6 2.15 Å", "delta_e_kj_per_mol": 0.0}
{"conformer": "2", "shape": "C1-S2-C3-C4 79°; S2-C3-C4-C5 64°; C3-C4-C5-O6 139°; C4-C5-O7-H23 -4°; C3-C4-C8-C9 -68°; hydrogen bond N15-H···O6 2.21 Å", "delta_e_kj_per_mol": 1.7}
{"conformer": "3", "shape": "C1-S2-C3-C4 -153°; S2-C3-C4-C5 72°; C3-C4-C5-O6 55°; C4-C5-O7-H23 1°; C3-C4-C8-C9 -54°; hydrogen bond O7-H···N13 1.71 Å; hydrogen bond N15-H···O6 2.29 Å", "delta_e_kj_per_mol": 3.1}
{"conformer": "4", "shape": "C1-S2-C3-C4 64°; S2-C3-C4-C5 39°; C3-C4-C5-O6 -106°; C4-C5-O7-H23 12°; C3-C4-C8-C9 150°; hydrogen bond O7-H···O17 1.84 Å", "delta_e_kj_per_mol": 5.7}
{"conformer": "5", "shape": "C1-S2-C3-C4 -88°; S2-C3-C4-C5 62°; C3-C4-C5-O6 -105°; C4-C5-O7-H23 15°; C3-C4-C8-C9 143°; hydrogen bond O7-H···O17 1.81 Å", "delta_e_kj_per_mol": 7.5}